# Bond dissociation enthalpy by substituent, computed (isolated molecules, 298.15 K, from a machine-learned potential, ±0.5 kcal/mol)

{"substituent": "methylsulfonyl", "molecule": "CS(=O)(=O)CCCCCO", "product": "CS(=O)(=O)C[CH]CCCO + [H]", "bond_dissociation_enthalpy_kcal_per_mol": 95.9}
{"substituent": "bromo", "molecule": "OCCCCCBr", "product": "OCCC[CH]CBr + [H]", "bond_dissociation_enthalpy_kcal_per_mol": 95.9}
{"substituent": "formyl", "molecule": "O=CCCCCCO", "product": "O=CC[CH]CCCO + [H]", "bond_dissociation_enthalpy_kcal_per_mol": 96.4}
{"substituent": "methoxymethyl", "molecule": "COCCCCCCO", "product": "COCC[CH]CCCO + [H]", "bond_dissociation_enthalpy_kcal_per_mol": 96.4}
{"substituent": "aminomethyl", "molecule": "NCCCCCCO", "product": "NCC[CH]CCCO + [H]", "bond_dissociation_enthalpy_kcal_per_mol": 96.5}
{"substituent": "carboxymethyl", "molecule": "O=C(O)CCCCCCO", "product": "O=C(O)CC[CH]CCCO + [H]", "bond_dissociation_enthalpy_kcal_per_mol": 97.2}
{"substituent": "acetamido", "molecule": "CC(=O)NCCCCCO", "product": "CC(=O)NC[CH]CCCO + [H]", "bond_dissociation_enthalpy_kcal_per_mol": 97.2}
{"substituent": "acetyl", "molecule": "CC(=O)CCCCCO", "product": "CC(=O)C[CH]CCCO + [H]", "bond_dissociation_enthalpy_kcal_per_mol": 97.4}
{"substituent": "2-hydroxyethyl", "molecule": "OCCCCCCCO", "product": "OCCC[CH]CCCO + [H]", "bond_dissociation_enthalpy_kcal_per_mol": 97.9}
{"substituent": "H", "molecule": "CCCCCO", "product": "C[CH]CCCO + [H]", "bond_dissociation_enthalpy_kcal_per_mol": 98.5}
{"substituent": "cyanomethyl", "molecule": "N#CCCCCCCO", "product": "N#CCC[CH]CCCO + [H]", "bond_dissociation_enthalpy_kcal_per_mol": 98.7}
{"substituent": "4-(trifluoromethyl)phenyl", "molecule": "OCCCCCc1ccc(C(F)(F)F)cc1", "product": "OCCC[CH]Cc1ccc(C(F)(F)F)cc1 + [H]", "bond_dissociation_enthalpy_kcal_per_mol": 99.2}
{"substituent": "acetoxy", "molecule": "CC(=O)OCCCCCO", "product": "CC(=O)OC[CH]CCCO + [H]", "bond_dissociation_enthalpy_kcal_per_mol": 99.3}
{"substituent": "4-pyridyl", "molecule": "OCCCCCc1ccncc1", "product": "OCCC[CH]Cc1ccncc1 + [H]", "bond_dissociation_enthalpy_kcal_per_mol": 99.4}
{"substituent": "cyano", "molecule": "N#CCCCCCO", "product": "N#CC[CH]CCCO + [H]", "bond_dissociation_enthalpy_kcal_per_mol": 100.0}

{"substituent": "ethynyl", "molecule": "C#CCC(O)CC(F)(F)F", "product": "C#C[CH]C(O)CC(F)(F)F + [H]", "bond_dissociation_enthalpy_kcal_per_mol": 90.8}
{"substituent": "phenyl", "molecule": "OC(Cc1ccccc1)CC(F)(F)F", "product": "OC([CH]c1ccccc1)CC(F)(F)F + [H]", "bond_dissociation_enthalpy_kcal_per_mol": 91.5}
{"substituent": "amino", "molecule": "NCC(O)CC(F)(F)F", "product": "N[CH]C(O)CC(F)(F)F + [H]", "bond_dissociation_enthalpy_kcal_per_mol": 93.4}
{"substituent": "formyl", "molecule": "O=CCC(O)CC(F)(F)F", "product": "O=C[CH]C(O)CC(F)(F)F + [H]", "bond_dissociation_enthalpy_kcal_per_mol": 93.6}
{"substituent": "methylthio", "molecule": "CSCC(O)CC(F)(F)F", "product": "CS[CH]C(O)CC(F)(F)F + [H]", "bond_dissociation_enthalpy_kcal_per_mol": 95.4}
{"substituent": "methoxy", "molecule": "COCC(O)CC(F)(F)F", "product": "CO[CH]C(O)CC(F)(F)F + [H]", "bond_dissociation_enthalpy_kcal_per_mol": 96.5}
{"substituent": "methoxycarbonyl", "molecule": "COC(=O)CC(O)CC(F)(F)F", "product": "COC(=O)[CH]C(O)CC(F)(F)F + [H]", "bond_dissociation_enthalpy_kcal_per_mol": 97.0}
{"substituent": "carbamoyl", "molecule": "NC(=O)CC(O)CC(F)(F)F", "product": "NC(=O)[CH]C(O)CC(F)(F)F + [H]", "bond_dissociation_enthalpy_kcal_per_mol": 97.0}
{"substituent": "acetamido", "molecule": "CC(=O)NCC(O)CC(F)(F)F", "product": "CC(=O)N[CH]C(O)CC(F)(F)F + [H]", "bond_dissociation_enthalpy_kcal_per_mol": 97.1}
{"substituent": "tert-butyl", "molecule": "CC(C)(C)CC(O)CC(F)(F)F", "product": "CC(C)(C)[CH]C(O)CC(F)(F)F + [H]", "bond_dissociation_enthalpy_kcal_per_mol": 99.0}
{"substituent": "chloro", "molecule": "OC(CCl)CC(F)(F)F", "product": "OC([CH]Cl)CC(F)(F)F + [H]", "bond_dissociation_enthalpy_kcal_per_mol": 99.6}
{"substituent": "dimethylphosphoryl", "molecule": "CP(C)(=O)CC(O)CC(F)(F)F", "product": "CP(C)(=O)[CH]C(O)CC(F)(F)F + [H]", "bond_dissociation_enthalpy_kcal_per_mol": 99.9}
{"substituent": "aminomethyl", "molecule": "NCCC(O)CC(F)(F)F", "product": "NC[CH]C(O)CC(F)(F)F + [H]", "bond_dissociation_enthalpy_kcal_per_mol": 100.2}
{"substituent": "isopropyl", "molecule": "CC(C)CC(O)CC(F)(F)F", "product": "CC(C)[CH]C(O)CC(F)(F)F + [H]", "bond_dissociation_enthalpy_kcal_per_mol": 100.2}
{"substituent": "methyl", "molecule": "CCC(O)CC(F)(F)F", "product": "C[CH]C(O)CC(F)(F)F + [H]", "bond_dissociation_enthalpy_kcal_per_mol": 100.3}
{"substituent": "bromo", "molecule": "OC(CBr)CC(F)(F)F", "product": "OC([CH]Br)CC(F)(F)F + [H]", "bond_dissociation_enthalpy_kcal_per_mol": 100.5}
{"substituent": "fluoro", "molecule": "OC(CF)CC(F)(F)F", "product": "OC([CH]F)CC(F)(F)F + [H]", "bond_dissociation_enthalpy_kcal_per_mol": 101.4}
{"substituent": "hydroxymethyl", "molecule": "OCCC(O)CC(F)(F)F", "product": "OC[CH]C(O)CC(F)(F)F + [H]", "bond_dissociation_enthalpy_kcal_per_mol": 101.5}
{"substituent": "methylsulfonyl", "molecule": "CS(=O)(=O)CC(O)CC(F)(F)F", "product": "CS(=O)(=O)[CH]C(O)CC(F)(F)F + [H]", "bond_dissociation_enthalpy_kcal_per_mol": 102.2}
{"substituent": "H", "molecule": "CC(O)CC(F)(F)F", "product": "[CH2]C(O)CC(F)(F)F + [H]", "bond_dissociation_enthalpy_kcal_per_mol": 103.6}